Bond lengths and angles, calculated (isolated molecules, atoms numbered as in the SMILES, hydrogens last):

CCOC[C@@](C)(CSC)c1nonc1C(=O)N(C)c1nnno1

bond     length (Å)
C1-C2    1.509
C2-O3    1.421
O3-C4    1.413
C4-C5    1.525
C5-C6    1.528
C5-C7    1.545
C7-S8    1.808
S8-C9    1.804
C5-C10   1.506
C10:N11  1.305
N11:O12  1.367
O12:N13  1.361
N13:C14  1.302
C14-C15  1.496
C15=O16  1.204
C15-N17  1.391
N17-C18  1.470
N17-C19  1.367
C19:N20  1.310
N20:N21  1.366
N21:N22  1.244
N22:O23  1.447
C14:C10  1.434
O23:C19  1.317
C1-H24   1.088
C1-H25   1.089
C1-H26   1.090
C2-H27   1.096
C2-H28   1.096
C4-H29   1.096
C4-H30   1.097
C6-H31   1.088
C6-H32   1.089
C6-H33   1.088
C7-H34   1.087
C7-H35   1.091
C9-H36   1.087
C9-H37   1.087
C9-H38   1.088
C18-H39  1.084
C18-H40  1.086
C18-H41  1.085

angle        value (degrees)
C1-C2-O3     109.3
C2-O3-C4     111.2
O3-C4-C5     110.9
C4-C5-C6     107.3
C4-C5-C7     112.6
C4-C5-C10    109.4
C6-C5-C7     109.6
C6-C5-C10    110.2
C7-C5-C10    107.7
C5-C7-S8     115.4
C7-S8-C9     100.0
C5-C10-N11   121.6
C5-C10-C14   131.3
N11-C10-C14  107.1

CCOC[C@@](C)(Nc1nn[nH]n1)[C@@H](Br)C(N)=O

bond      length (Å)
C1-C2     1.508
C2-O3     1.415
O3-C4     1.408
C4-C5     1.529
C5-C6     1.522
C5-N7     1.478
N7-C8     1.372
C8:N9     1.359
N9:N10    1.315
N10:N11   1.308
N11:N12   1.328
C5-C13    1.541
C13-Br14  1.943
C13-C15   1.528
C15-N16   1.357
C15=O17   1.213
N12:C8    1.331
C1-H18    1.088
C1-H19    1.088
C1-H20    1.089
C2-H21    1.096
C2-H22    1.096
C4-H23    1.098
C4-H24    1.094
C6-H25    1.087
C6-H26    1.089
C6-H27    1.087
N7-H28    1.009
N11-H29   1.006
C13-H30   1.085
N16-H31   1.007
N16-H32   1.005

angle      value (degrees)
C1-C2-O3   108.3
C2-O3-C4   112.0
O3-C4-C5   107.9
C4-C5-C6   110.7
C4-C5-N7   110.4
C4-C5-C13  109.1
C6-C5-N7   105.8
C6-C5-C13  113.1
N7-C5-C13  107.5
C5-N7-C8   121.3
N7-C8-N9   124.5
N7-C8-N12  123.2
N9-C8-N12  112.2
C8-N9-N10  106.2

CCOC[C@@](C)(Nc1nn[nH]n1)[C@H](Br)C(N)=O

bond      length (Å)
C1-C2     1.508
C2-O3     1.417
O3-C4     1.416
C4-C5     1.528
C5-C6     1.526
C5-N7     1.476
N7-C8     1.368
C8:N9     1.360
N9:N10    1.314
N10:N11   1.307
N11:N12   1.329
C5-C13    1.541
C13-Br14  1.945
C13-C15   1.528
C15-N16   1.355
C15=O17   1.214
N12:C8    1.332
C1-H18    1.089
C1-H19    1.088
C1-H20    1.088
C2-H21    1.095
C2-H22    1.095
C4-H23    1.092
C4-H24    1.092
C6-H25    1.088
C6-H26    1.088
C6-H27    1.090
N7-H28    1.012
N11-H29   1.005
C13-H30   1.085
N16-H31   1.007
N16-H32   1.005

angle      value (degrees)
C1-C2-O3   108.4
C2-O3-C4   111.6
O3-C4-C5   107.4
C4-C5-C6   110.7
C4-C5-N7   104.7
C4-C5-C13  111.5
C6-C5-N7   111.6
C6-C5-C13  110.6
N7-C5-C13  107.7
C5-N7-C8   121.3
N7-C8-N9   124.4
N7-C8-N12  123.4
N9-C8-N12  112.1
C8-N9-N10  106.2

CCOC[C@@](C)(S)c1nncnc1C

bond     length (Å)
C1-C2    1.508
C2-O3    1.417
O3-C4    1.409
C4-C5    1.528
C5-C6    1.530
C5-S7    1.833
C5-C8    1.523
C8:N9    1.329
N9:N10   1.332
N10:C11  1.322
C11:N12  1.336
N12:C13  1.326
C13-C14  1.497
C13:C8   1.418
C1-H15   1.088
C1-H16   1.088
C1-H17   1.089
C2-H18   1.096
C2-H19   1.094
C4-H20   1.095
C4-H21   1.091
C6-H22   1.088
C6-H23   1.085
C6-H24   1.089
S7-H25   1.339
C11-H26  1.081
C14-H27  1.090
C14-H28  1.086
C14-H29  1.087

angle       value (degrees)
C1-C2-O3    108.1
C2-O3-C4    112.5
O3-C4-C5    108.1
C4-C5-C6    108.0
C4-C5-S7    108.0
C4-C5-C8    110.7
C6-C5-S7    106.9
C6-C5-C8    114.0
S7-C5-C8    109.0
C5-C8-N9    114.6
C5-C8-C13   125.3
N9-C8-C13   120.0
C8-N9-N10   120.6
N9-N10-C11  117.1

CCOC[C@@H](C)[C@@]12CCC[C@@]1([N+](=O)[O-])[C@@H]1NCC[C@H]1SC2

bond     length (Å)
C1-C2    1.509
C2-O3    1.414
O3-C4    1.414
C4-C5    1.528
C5-C6    1.534
C5-C7    1.576
C7-C8    1.551
C8-C9    1.551
C9-C10   1.542
C10-C11  1.526
C11-N12  1.557
N12=O13  1.224
N12-O14  1.219
C11-C15  1.516
C15-N16  1.458
N16-C17  1.476
C17-C18  1.561
C18-C19  1.529
C19-S20  1.809
S20-C21  1.826
C11-C7   1.569
C19-C15  1.536
C21-C7   1.541
C1-H22   1.089
C1-H23   1.088
C1-H24   1.089
C2-H25   1.098
C2-H26   1.096
C4-H27   1.097
C4-H28   1.096
C5-H29   1.088
C6-H30   1.089
C6-H31   1.090
C6-H32   1.087
C8-H33   1.088
C8-H34   1.086
C9-H35   1.088
C9-H36   1.089
C10-H37  1.084
C10-H38  1.088
C15-H39  1.088
N16-H40  1.011
C17-H41  1.087
C17-H42  1.090
C18-H43  1.090
C18-H44  1.088
C19-H45  1.092
C21-H46  1.085
C21-H47  1.087

angle       value (degrees)
C1-C2-O3    107.9
C2-O3-C4    112.7
O3-C4-C5    109.2
C4-C5-C6    108.7
C4-C5-C7    117.4
C6-C5-C7    110.7
C5-C7-C8    108.7
C5-C7-C11   114.1
C5-C7-C21   107.3
C8-C7-C11   102.6
C8-C7-C21   115.7
C11-C7-C21  108.6
C7-C8-C9    106.8
C8-C9-C10   107.0

CCOC[C@@H](C)[C@@]12CCC[C@@]1([N+](=O)[O-])[C@H]1NCC[C@H]1SC2

bond     length (Å)
C1-C2    1.509
C2-O3    1.411
O3-C4    1.415
C4-C5    1.525
C5-C6    1.533
C5-C7    1.565
C7-C8    1.540
C8-C9    1.543
C9-C10   1.546
C10-C11  1.529
C11-N12  1.549
N12=O13  1.221
N12-O14  1.222
C11-C15  1.527
C15-N16  1.465
N16-C17  1.464
C17-C18  1.521
C18-C19  1.542
C19-S20  1.833
S20-C21  1.817
C11-C7   1.565
C19-C15  1.562
C21-C7   1.528
C1-H22   1.089
C1-H23   1.089
C1-H24   1.088
C2-H25   1.097
C2-H26   1.098
C4-H27   1.098
C4-H28   1.090
C5-H29   1.087
C6-H30   1.090
C6-H31   1.087
C6-H32   1.089
C8-H33   1.089
C8-H34   1.087
C9-H35   1.086
C9-H36   1.087
C10-H37  1.086
C10-H38  1.088
C15-H39  1.097
N16-H40  1.012
C17-H41  1.098
C17-H42  1.088
C18-H43  1.089
C18-H44  1.088
C19-H45  1.085
C21-H46  1.088
C21-H47  1.088

angle       value (degrees)
C1-C2-O3    108.4
C2-O3-C4    111.6
O3-C4-C5    111.0
C4-C5-C6    107.5
C4-C5-C7    118.4
C6-C5-C7    111.3
C5-C7-C8    111.4
C5-C7-C11   113.9
C5-C7-C21   108.4
C8-C7-C11   102.1
C8-C7-C21   113.5
C11-C7-C21  107.4
C7-C8-C9    106.0
C8-C9-C10   106.9